**Isomers of C8H13NO4S (computed, isolated molecules, 298.15 K, ±3 kJ/mol)**

isomer,enthalpy above the lowest of these (kJ/mol)
CS(=O)(=O)[C@H]1C[C@H](C#N)[C@H](OCO)C1,116
CC(=O)[C@H]1CCN(S(C)(=O)=O)C(=O)C1,40
CC(=O)N1CC[C@H](S(C)(=O)=O)CC1=O,0